## Vibrations, computed (isolated molecules, harmonic)

### N#Cc1ccnc(Cc2ccccc2)c1, C13H10N2

Vibrational wavenumbers, cm⁻¹: 13, 27, 57, 134, 136, 180, 242, 274, 372, 379, 410, 451, 456, 470, 556, 559, 591, 629, 664, 711, 743, 751, 785, 828, 860, 862, 909, 919, 929, 959, 989, 993, 1007, 1010, 1019, 1050, 1094, 1122, 1162, 1173, 1183, 1200, 1225, 1255, 1281, 1318, 1333, 1340, 1365, 1433, 1484, 1489, 1511, 1532, 1598, 1633, 1644, 1653, 2287, 3061, 3118, 3170, 3178, 3184, 3189, 3197, 3204, 3209, 3221
Zero-point energy: 122.9 kcal/mol
Entropy at 298.15 K (vibrations below 60 cm^-1 counted as 60): 458.5 J/(mol K)
Rotational constants (GHz): 1.146, 0.343, 0.303

### NC(=O)c1cc(S)ccn1, C6H6N2OS

Vibrational wavenumbers, cm⁻¹: 62, 142, 160, 192, 204, 294, 299, 362, 420, 421, 516, 526, 618, 647, 712, 721, 796, 850, 854, 923, 943, 988, 1012, 1100, 1119, 1132, 1198, 1268, 1308, 1376, 1454, 1502, 1594, 1598, 1634, 1765, 2716, 3181, 3203, 3212, 3596, 3746
Zero-point energy: 72.0 kcal/mol
Entropy at 298.15 K (vibrations below 60 cm^-1 counted as 60): 397.3 J/(mol K)
Rotational constants (GHz): 2.382, 0.718, 0.552

### NC(=O)c1ccnc(-c2ccccc2)c1, C12H10N2O

Vibrational wavenumbers, cm⁻¹: 42, 46, 88, 103, 158, 198, 258, 289, 357, 373, 400, 410, 426, 461, 530, 546, 595, 622, 631, 647, 705, 738, 744, 770, 794, 847, 860, 861, 933, 946, 988, 993, 1006, 1008, 1018, 1047, 1079, 1099, 1101, 1133, 1152, 1174, 1201, 1262, 1291, 1312, 1336, 1355, 1377, 1436, 1479, 1510, 1538, 1603, 1625, 1632, 1650, 1654, 1764, 3173, 3181, 3188, 3197, 3201, 3207, 3215, 3221, 3600, 3733
Zero-point energy: 123.1 kcal/mol
Entropy at 298.15 K (vibrations below 60 cm^-1 counted as 60): 458.4 J/(mol K)
Rotational constants (GHz): 1.455, 0.325, 0.270

### NC(=O)c1ccnc(C(F)(F)F)c1, C7H5F3N2O

Vibrational wavenumbers, cm⁻¹: 26, 48, 118, 131, 162, 240, 304, 318, 347, 374, 406, 421, 480, 522, 560, 590, 612, 642, 696, 758, 771, 773, 858, 896, 924, 1008, 1012, 1095, 1105, 1131, 1164, 1210, 1213, 1274, 1312, 1345, 1395, 1455, 1516, 1615, 1630, 1656, 1768, 3191, 3221, 3222, 3601, 3735
Zero-point energy: 75.6 kcal/mol
Entropy at 298.15 K (vibrations below 60 cm^-1 counted as 60): 436.4 J/(mol K)
Rotational constants (GHz): 1.609, 0.473, 0.394

### NC(=O)c1ccnc(C(N)=O)c1, C7H7N3O2

Vibrational wavenumbers, cm⁻¹: 44, 62, 131, 142, 184, 256, 300, 305, 332, 394, 414, 446, 485, 536, 572, 611, 631, 644, 713, 741, 772, 806, 872, 894, 941, 1006, 1015, 1093, 1098, 1116, 1136, 1198, 1274, 1309, 1368, 1396, 1456, 1512, 1601, 1608, 1629, 1655, 1762, 1766, 3186, 3212, 3221, 3597, 3608, 3744, 3746
Zero-point energy: 89.4 kcal/mol
Entropy at 298.15 K (vibrations below 60 cm^-1 counted as 60): 428.1 J/(mol K)
Rotational constants (GHz): 1.940, 0.592, 0.456